## Conformers of C1CN[C@H]2SCCC[C@]23CC[C@H]3C1, computed (isolated molecules, atoms numbered as in the SMILES, hydrogens last, ±0.004 eV)

conformer: shape | ΔE (eV)
1: N3 on C4 axial; C10 on C9 axial; C12 on C9 equatorial | 0.000
2: N3 on C4 axial; C10 on C9 axial; C12 on C9 equatorial | 0.140
3: differs in other angles | 0.323